## Conformers of CC(C)[C@@]1(C(F)F)C[C@@H]1C(=O)O, calculated (isolated molecules, atoms numbered as in the SMILES, hydrogens last, ±0.4 kJ/mol)

| conformer | shape | ΔE (kJ/mol) |
| --- | --- | --- |
| 1 | C1-C2-C4-C5 -152°; C2-C4-C5-F6 58°; C8-C9-C10-O11 -20°; C9-C10-O12-H24 180° | 0.00 |
| 2 | C1-C2-C4-C5 54°; C2-C4-C5-F6 48°; C8-C9-C10-O11 -20°; C9-C10-O12-H24 180° | 0.23 |
| 3 | C1-C2-C4-C5 -88°; C2-C4-C5-F6 52°; C8-C9-C10-O11 -19°; C9-C10-O12-H24 180° | 2.43 |
| 4 | C1-C2-C4-C5 -152°; C2-C4-C5-F6 -62°; C8-C9-C10-O11 160°; C9-C10-O12-H24 -179° | 8.52 |